## Geometry of COC[C@@H]1C=CCC[C@H]1C=O, C9H14O2, calculated (gas phase, Å, at the energy minimum)

Rotational constants (GHz): 1.319, 0.942, 0.646

25
C9H14O2
C 1.647 0.366 -0.211
C -0.509 -0.942 -0.293
H 0.012 2.487 -0.473
H -2.513 -1.774 -0.332
H -3.638 0.519 -0.222
H 0.334 0.255 -1.849
O 0.822 -2.262 -1.812
C 0.230 0.307 -0.760
C -1.797 1.567 0.024
C -2.010 -0.841 -0.595
C 2.889 0.429 1.758
H 2.134 1.288 -0.555
H 3.381 1.365 1.477
C -2.632 0.328 0.156
H -0.430 -3.137 -0.510
H 2.232 -0.482 -0.582
H -2.139 -0.694 -1.671
H -2.256 2.512 0.288
H 3.516 -0.406 1.430
H 2.780 0.393 2.838
O 1.599 0.347 1.200
H -0.390 -1.045 0.791
C -0.531 1.552 -0.395
H -2.747 0.074 1.214
C 0.014 -2.207 -0.916